## Calculated conformers of CC(C)[C@@H]1C[C@H]2CC[C@@H]2S1 (isolated molecules, atoms numbered as in the SMILES, hydrogens last, ±0.1 kcal/mol)

conformer: shape | ΔE (kcal/mol)
1: C1-C2-C4-C5 58° | 0.00
2: C1-C2-C4-C5 -65° | 0.41